## Bond dissociation enthalpies of Cc1nnc(C=CO)c(N)c1SC1CC1CO (calculated, gas phase, 298.15 K, some bonds left out, ±3 kJ/mol)

bond  radicals formed                                          bond dissociation enthalpy (kJ/mol)
C-C   methyl radical ([CH3]) + Nc1c(SC2CC2CO)[c]nnc1C=CO       432
C-C   Cc1nn[c]c(N)c1SC1CC1CO + [CH]=CO                         510
C-O   [CH]=Cc1nnc(C)c(SC2CC2CO)c1N + hydroxyl radical ([OH])   493
C-N   Cc1nnc(C=CO)[c]c1SC1CC1CO + amino radical ([NH2])        442
C-S   Cc1[c]c(N)c(C=CO)nn1 + OCC1CC1[S]                        354
C-S   Cc1nnc(C=CO)c(N)c1[S] + OCC1[CH]C1                       308
C-C   Cc1nnc(C=CO)c(N)c1SC1[CH]C1 + [CH2]O                     402
C-O   [CH2]C1CC1Sc1c(C)nnc(C=CO)c1N + hydroxyl radical ([OH])  384
C-H   [CH2]c1nnc(C=CO)c(N)c1SC1CC1CO + hydrogen atom ([H])     384
C-H   Cc1nnc([C]=CO)c(N)c1SC1CC1CO + hydrogen atom ([H])       479
O-H   Cc1nnc(C=C[O])c(N)c1SC1CC1CO + hydrogen atom ([H])       354
N-H   Cc1nnc(C=CO)c([NH])c1SC1CC1CO + hydrogen atom ([H])      394
C-H   Cc1nnc(C=CO)c(N)c1S[C]1CC1CO + hydrogen atom ([H])       422
C-H   Cc1nnc(C=CO)c(N)c1SC1[CH]C1CO + hydrogen atom ([H])      449
C-H   Cc1nnc(C=CO)c(N)c1SC1C[C]1CO + hydrogen atom ([H])       456
C-H   Cc1nnc(C=CO)c(N)c1SC1CC1[CH]O + hydrogen atom ([H])      389
O-H   Cc1nnc(C=CO)c(N)c1SC1CC1C[O] + hydrogen atom ([H])       439